Isomers (calculated, isolated molecules, 298.15 K)

C13H20BClN2O5Si (±0.014 eV)

isomer,relative enthalpy (eV)
C[Si](C)(C)[C@@H]1C[C@@H](OCc2cnc(C=O)nc2Cl)[C@@H](B(O)O)O1,0.031
C[Si](C)(C)[C@@H]1C[C@H](OCc2cnc(C=O)nc2Cl)[C@@H](B(O)O)O1,0.109
C[Si](C)(C)[C@@H]1C[C@@H](OCc2cnc(C=O)nc2Cl)[C@H](B(O)O)O1,0.070
C[Si](C)(C)[C@@H]1C[C@H](OCc2cnc(C=O)nc2Cl)[C@H](B(O)O)O1,0.000

C15H14N6O (±0.04 eV)

isomer,relative enthalpy (eV)
O=C(Nc1cc(CCc2ccccc2)ccn1)c1nn[nH]n1,1.211
O=C(Nc1ccccc1)c1ccccc1NCn1cnnn1,1.490
CN(CCC(=O)c1ccncn1)c1ccc2cnncc2n1,1.788
O=C(Nc1ccccc1)Nc1ccc(Cc2cnn[nH]2)cn1,0.620
N#C[C@@H]1CNCc2ncnc(NC(=O)Nc3ccccc3)c21,0.000
CNc1ccc2ccc(N)cc2c1C#CNNc1ncon1,4.098
CN(C(N)=O)c1cnc(Cc2cncc3ccccc23)nn1,0.776

C9H11BrS (±0.02 eV)

isomer,relative enthalpy (eV)
CSCCc1cccc(Br)c1,0.112
S[C@@H](Br)CCc1ccccc1,0.000
C=C(C)C[C@@H](Br)c1cccs1,0.675
CSc1cccc(CCBr)c1,0.017

C14H22BN5O3 (±0.04 eV)

isomer,relative enthalpy (eV)
C[C@@](C#C[C@@]12CC[C@@H]1CC[C@H]2CN)(CB(O)O)Oc1nn[nH]n1,4.886
O=C(Nc1nc2c(nc1B(O)O)NCCCC2)NC1CCCC1,0.000
CCOB(O)n1nnc(N(OCc2ccccc2)C(C)(C)C)n1,3.808